## Bond lengths and angles of C[Si@@](CN)(CNN)[C@@]12CNCO[C@H]1CC[C@@H](NN)CC[C@H]2F, calculated (isolated molecules, atoms numbered as in the SMILES, hydrogens last)

bond,length (Å)
C1-Si2,1.867
Si2-C3,1.890
C3-N4,1.475
Si2-C5,1.901
C5-N6,1.464
N6-N7,1.433
Si2-C8,1.933
C8-C9,1.559
C9-N10,1.452
N10-C11,1.431
C11-O12,1.418
O12-C13,1.431
C13-C14,1.534
C14-C15,1.532
C15-C16,1.525
C16-N17,1.462
N17-N18,1.427
C16-C19,1.541
C19-C20,1.536
C20-C21,1.517
C21-F22,1.413
C13-C8,1.548
C21-C8,1.532
C1-H23,1.091
C1-H24,1.090
C1-H25,1.090
C3-H26,1.095
C3-H27,1.091
N4-H28,1.012
N4-H29,1.011
C5-H30,1.103
C5-H31,1.092
N6-H32,1.012
N7-H33,1.015
N7-H34,1.016
C9-H35,1.087
C9-H36,1.097
N10-H37,1.012
C11-H38,1.087
C11-H39,1.096
C13-H40,1.104
C14-H41,1.089
C14-H42,1.090
C15-H43,1.090
C15-H44,1.093
C16-H45,1.094
N17-H46,1.013
N18-H47,1.011
N18-H48,1.016
C19-H49,1.093
C19-H50,1.091
C20-H51,1.088
C20-H52,1.091
C21-H53,1.096

angle,value (degrees)
C1-Si2-C3,108.0
C1-Si2-C5,105.4
C1-Si2-C8,110.1
C3-Si2-C5,106.1
C3-Si2-C8,112.7
C5-Si2-C8,114.2
Si2-C3-N4,108.6
Si2-C5-N6,114.0
C5-N6-N7,114.6
Si2-C8-C9,108.4
Si2-C8-C13,114.3
Si2-C8-C21,111.4
C9-C8-C13,106.1
C9-C8-C21,104.1